Computed conformers of CC/N=C(\CO)OC (gas phase, atoms numbered as in the SMILES, hydrogens last, ±0.1 kcal/mol)

conformer: shape, ΔE (kcal/mol)
- 1: C1-C2-N3-C4 -175°; N3-C4-C5-O6 -163°; C4-C5-O6-H16 -25°; N3-C4-O7-C8 1°, 0.00
- 2: C1-C2-N3-C4 96°; N3-C4-C5-O6 -153°; C4-C5-O6-H16 -33°; N3-C4-O7-C8 1°, 0.05
- 3: C1-C2-N3-C4 -86°; N3-C4-C5-O6 -138°; C4-C5-O6-H16 -43°; N3-C4-O7-C8 2°, 0.08
- 4: C1-C2-N3-C4 -144°; N3-C4-C5-O6 153°; C4-C5-O6-H16 36°; N3-C4-O7-C8 -1°, 0.22
- 5: C1-C2-N3-C4 -109°; N3-C4-C5-O6 62°; C4-C5-O6-H16 66°; N3-C4-O7-C8 1°, 0.99